# Calculated conformers of C[C@H](CF)OC(=O)COc1ccccc1 (isolated molecules, atoms numbered as in the SMILES, hydrogens last, ±0.1 kcal/mol)

conformer	shape	ΔE (kcal/mol)
1	C1-C2-C3-F4 -51°; C1-C2-O5-C6 -82°; C2-O5-C6-O7 -5°; O5-C6-C8-O9 -26°; C6-C8-O9-C10 -65°	0.00
2	C1-C2-C3-F4 62°; C1-C2-O5-C6 -151°; C2-O5-C6-O7 -7°; O5-C6-C8-O9 -23°; C6-C8-O9-C10 -65°	0.05
3	C1-C2-C3-F4 174°; C1-C2-O5-C6 -86°; C2-O5-C6-O7 0°; O5-C6-C8-O9 170°; C6-C8-O9-C10 -74°	0.08
4	C1-C2-C3-F4 -53°; C1-C2-O5-C6 -159°; C2-O5-C6-O7 1°; O5-C6-C8-O9 180°; C6-C8-O9-C10 180°	0.91